Heats of reaction (calculated, isolated molecules, 298.15 K, from a machine-learned potential, ±0.7 kcal/mol)

reaction: type | reaction enthalpy (kcal/mol) | Gibbs energy of reaction (kcal/mol)
- O=C(C[SiH3])OC(=O)CC1CO1 + water (O) → O=C(C[SiH3])OC(=O)CC(O)CO: opening of the epoxide with water | -24.0 | -12.7
- O=C(C[SiH3])OC(=O)CCF + water (O) → O=C(O)CCF + O=C(O)C[SiH3]: hydrolysis of the C(=O)-O bond | -9.5 | -11.9
- O=C(Cc1ccc(Cl)cc1)OC(=O)CC(F)(F)F + methane (C) → CCc1ccc(Cl)cc1 + O=COC(=O)CC(F)(F)F: exchange of groups with methane | 8.4 | 4.2
- O=C(O)CC(=O)OC(=O)CC1CCC1 + hydrogen ([H][H]) → CCC(C)CC(=O)OC(=O)CC(=O)O: opening of the four-membered ring with hydrogen | -34.8 | -27.4